## Conformers of CC(=O)OC[C@H](CN)c1ccc(C)cc1 (calculated, isolated molecules, atoms numbered as in the SMILES, hydrogens last, machine-learned potential, ±0.4 kJ/mol)

conformer: shape, energy above the lowest (kJ/mol)
- 1: C1-C2-O4-C5 -179°; C2-O4-C5-C6 102°; O4-C5-C6-C7 -69°; C5-C6-C7-N8 -58°; C6-C7-N8-H24 85°; hydrogen bond N8-H···O3 2.15 Å, 0.0
- 2: C1-C2-O4-C5 179°; C2-O4-C5-C6 -83°; O4-C5-C6-C7 -61°; C5-C6-C7-N8 174°; C6-C7-N8-H24 -179°, 0.6
- 3: C1-C2-O4-C5 179°; C2-O4-C5-C6 178°; O4-C5-C6-C7 -63°; C5-C6-C7-N8 175°; C6-C7-N8-H24 -176°, 0.9
- 4: C1-C2-O4-C5 -180°; C2-O4-C5-C6 -174°; O4-C5-C6-C7 -172°; C5-C6-C7-N8 179°; C6-C7-N8-H24 -60°, 2.6
- 5: C1-C2-O4-C5 -179°; C2-O4-C5-C6 177°; O4-C5-C6-C7 59°; C5-C6-C7-N8 169°; C6-C7-N8-H24 -179°, 3.6